# Binding of pairs of molecules (calculated, gas phase, best geometry found, against the relaxed molecules far apart, ±0.4 kJ/mol)

pair: energy gained on contact (kJ/mol)
C with C=CC=O: 5.3
CS(C)=O with C=CC=O: 29.4
N#C/C=N/N with S: 17.7